**Calculated binding of pairs of molecules (gas phase, best geometry found, against the relaxed molecules far apart, from a machine-learned potential, ±0.004 eV)**

| pair | binding energy (eV) |
| --- | --- |
| O=NCCF with OC=O | 0.256 |